Distorted molecules, calculated positions (bohr), relaxed positions (bohr), forces (hartree/bohr, ±0.00018) and work on the way back, half of force times distance (hartree). Atoms in the order of the SMILES, hydrogens last

C=C(C)CC(=O)OOC:

atom	x (bohr)	y (bohr)	z (bohr)	x0 (bohr)	y0 (bohr)	z0 (bohr)	Fx (hartree/bohr)	Fy (hartree/bohr)	Fz (hartree/bohr)	work (hartree)
C1	0.161	4.816	1.479	0.129	4.208	1.576	0.0421	-0.1340	-0.0499	0.0376
C2	1.155	2.602	-0.473	1.178	2.734	-0.180	-0.0367	0.0935	0.1670	0.0302
C3	1.077	3.217	-2.981	0.941	3.240	-2.955	-0.0071	0.0620	-0.0197	0.0009
C4	2.706	0.403	0.522	2.689	0.435	0.577	-0.0482	0.0438	0.0652	0.0029
C5	1.633	-1.903	-0.348	1.275	-1.953	-0.088	-0.0792	-0.0566	0.1001	0.0286
O6	0.860	-2.926	-2.099	0.960	-2.805	-2.156	0.0070	-0.0070	-0.0697	0.0019
O7	0.541	-3.208	2.187	0.314	-2.964	2.086	0.0442	0.0877	-0.0013	0.0057
O8	-1.023	-5.055	1.632	-1.005	-5.287	1.572	0.0201	-0.1064	-0.0046	0.0127
C9	-3.433	-4.574	1.048	-3.553	-4.623	1.060	-0.0726	0.0198	0.0010	0.0039
H10	-1.389	6.005	0.874	-0.957	5.856	1.052	0.0076	0.0041	-0.0009	0.0013
H11	0.366	4.037	3.427	0.332	3.802	3.567	-0.0065	0.0203	-0.0132	-0.0032
H12	0.028	4.856	-3.395	-0.211	4.906	-3.304	-0.0226	0.0289	0.0114	0.0039
H13	2.743	3.877	-3.677	2.803	3.540	-3.791	0.0601	-0.0017	-0.0274	0.0037
H14	0.125	2.049	-4.041	0.108	1.627	-3.928	-0.0333	-0.0808	-0.0656	0.0136
H15	4.295	0.313	-0.484	4.464	0.372	-0.468	0.0863	0.0151	-0.0266	0.0075
H16	2.803	0.529	2.759	3.091	0.466	2.591	0.0053	-0.0102	-0.0535	0.0056
H17	-4.643	-6.339	1.132	-4.493	-6.429	0.785	0.0305	0.0067	-0.0172	0.0050
H18	-4.513	-3.684	2.592	-4.379	-3.627	2.660	0.0107	0.0200	-0.0033	0.0012
H19	-3.595	-3.546	-0.763	-3.684	-3.496	-0.657	-0.0078	-0.0052	0.0083	0.0007

Sum of the work: 0.1637 hartree. Energy above the relaxed shape: 0.1864 hartree

CN(C)/C=C/C=N\[SiH3]:

atom	x (bohr)	y (bohr)	z (bohr)	x0 (bohr)	y0 (bohr)	z0 (bohr)	Fx (hartree/bohr)	Fy (hartree/bohr)	Fz (hartree/bohr)	work (hartree)
C1	0.364	-3.958	-0.967	0.469	-3.968	-0.956	-0.0212	-0.0216	-0.0570	-0.0013
N2	-0.841	-1.822	-2.517	-0.618	-2.076	-2.599	0.0322	-0.5914	-0.1666	0.0855
C3	-2.500	-3.056	-4.490	-2.402	-2.965	-4.473	-0.0298	0.0509	0.0167	0.0010
C4	-0.951	0.096	-1.817	-0.802	0.333	-1.751	-0.0051	0.5029	0.1434	0.0639
C5	0.200	1.315	0.132	0.155	1.290	0.427	0.0213	0.0013	0.0792	0.0112
C6	-0.046	4.080	0.785	-0.105	3.960	0.943	-0.0355	-0.0762	-0.0537	0.0014
N7	0.587	5.060	2.800	0.672	5.194	2.870	0.0358	0.0324	0.0692	0.0061
Si8	2.348	3.849	5.478	2.301	3.900	5.385	-0.0090	-0.0018	-0.0632	0.0031
H9	2.202	-3.577	-0.442	2.306	-3.337	-0.285	0.0369	0.0233	0.0149	0.0059
H10	-0.812	-4.183	0.643	-0.736	-4.351	0.680	-0.0084	-0.0116	0.0148	0.0009
H11	0.674	-5.793	-2.185	0.723	-5.707	-2.019	-0.0214	0.0370	0.0228	0.0030
H12	-4.327	-3.817	-3.547	-4.102	-3.759	-3.605	0.0358	0.0044	-0.0167	0.0046
H13	-1.500	-4.326	-5.731	-1.520	-4.416	-5.635	0.0024	-0.0076	0.0073	0.0007
H14	-3.106	-1.405	-5.647	-2.952	-1.401	-5.685	-0.0006	-0.0134	0.0031	-0.0001
H15	-1.639	1.316	-3.250	-1.791	1.601	-3.023	-0.0220	0.0303	-0.0079	0.0051
H16	0.952	0.072	1.861	1.110	0.105	1.790	-0.0123	0.0274	-0.0419	0.0010
H17	-1.305	5.023	-0.630	-1.108	5.016	-0.533	0.0127	0.0067	0.0068	0.0016
H18	4.853	2.788	4.485	4.775	2.861	4.580	-0.0117	0.0074	0.0107	0.0012
H19	2.652	5.844	7.292	2.752	5.893	7.272	0.0035	0.0089	0.0082	0.0003
H20	0.852	1.799	6.493	0.873	1.827	6.616	-0.0037	-0.0093	0.0099	0.0004

Sum of the work: 0.1955 hartree. Energy above the relaxed shape: 0.1638 hartree

Cc1ccc([C@@H]2NC(=O)[C@H]2O)cc1:

atom	x (bohr)	y (bohr)	z (bohr)	x0 (bohr)	y0 (bohr)	z0 (bohr)	Fx (hartree/bohr)	Fy (hartree/bohr)	Fz (hartree/bohr)	work (hartree)
C1	3.632	-6.473	0.067	3.523	-6.712	-0.490	-0.0223	-0.0689	-0.1489	0.0509
C2	2.062	-4.307	-0.105	2.062	-4.307	-0.105	-0.0129	0.0453	0.0413	0.0000
C3	0.675	-3.223	-2.061	0.675	-3.223	-2.061	0.0047	-0.0096	-0.0047	0.0000
C4	-0.658	-0.986	-1.703	-0.658	-0.986	-1.703	0.0007	-0.0008	0.0017	0.0000
C5	-0.637	0.218	0.634	-0.637	0.218	0.634	0.0002	0.0001	0.0001	0.0000
C6	-1.957	2.689	1.037	-1.957	2.689	1.037	-0.0002	0.0003	0.0002	0.0000
N7	-4.160	3.190	-0.579	-4.160	3.190	-0.579	0.0002	0.0001	-0.0004	0.0000
C8	-3.317	5.462	-1.471	-3.317	5.462	-1.471	0.0003	-0.0007	0.0007	0.0000
O9	-4.259	7.118	-2.708	-4.259	7.118	-2.708	-0.0004	0.0005	-0.0004	0.0000
C10	-0.753	5.097	-0.148	-0.753	5.097	-0.148	-0.0004	-0.0003	-0.0001	0.0000
O11	-0.116	6.958	1.620	-0.116	6.958	1.620	0.0000	0.0004	0.0002	0.0000
C12	0.733	-0.867	2.605	0.733	-0.867	2.605	-0.0002	0.0015	0.0045	0.0000
C13	2.066	-3.095	2.238	2.066	-3.095	2.238	-0.0141	0.0220	0.0033	0.0000
H14	5.548	-6.372	-0.324	5.548	-6.372	-0.324	0.0389	0.0109	0.0108	0.0000
H15	3.162	-7.506	-2.352	3.162	-7.506	-2.352	0.0140	0.0211	0.0580	0.0000
H16	3.013	-8.123	0.921	3.013	-8.123	0.921	-0.0093	-0.0216	0.0349	0.0000
H17	0.632	-4.142	-3.888	0.632	-4.142	-3.888	0.0006	-0.0005	0.0001	0.0000
H18	-1.732	-0.180	-3.245	-1.732	-0.180	-3.245	0.0004	-0.0006	-0.0001	0.0000
H19	-2.338	3.013	3.036	-2.338	3.013	3.036	0.0001	-0.0001	-0.0002	0.0000
H20	-5.897	2.413	-0.603	-5.897	2.413	-0.603	0.0002	0.0000	0.0000	0.0000
H21	0.795	4.659	-1.439	0.795	4.659	-1.439	0.0002	-0.0001	-0.0002	0.0000
H22	-0.260	8.572	0.798	-0.260	8.572	0.798	0.0001	-0.0002	0.0001	0.0000
H23	0.755	0.043	4.439	0.755	0.043	4.439	-0.0004	0.0005	-0.0004	0.0000
H24	3.120	-3.912	3.790	3.120	-3.912	3.790	-0.0003	0.0005	-0.0006	0.0000

Sum of the work: 0.0509 hartree. Energy above the relaxed shape: 0.0675 hartree